**Reaction energies (computed, gas phase, 298.15 K, machine-learned potential, ±2 kJ/mol)**

| reaction | type | ΔH (kJ/mol) |
| --- | --- | --- |
| CC(=O)C#CCN + chlorine, ClCl ⇌ NCC#CC(=O)CCl + hydrogen chloride, Cl | chlorination of a saturated carbon | -100 |
| CC(=O)CC#CCC=O + hydrogen, [H][H] ⇌ CC(O)CC#CCC=O | hydrogenation of the C=O bond | -74 |
| CC(=O)CC#CCCN + hydroxylamine, NO ⇌ CC(CC#CCCN)=NO + water, O | oxime formation | -45 |
| CC(=O)CC#CCCl + hydroxylamine, NO ⇌ CC(CC#CCCl)=NO + water, O | oxime formation | -46 |
| CC(=O)CC#CCO + hydrogen, [H][H] ⇌ CC(=O)CC=CCO | hydrogenation of the C#C bond to C=C | -175 |
| CC(=O)CC#CF + hydrogen, [H][H] ⇌ CC(O)CC#CF | hydrogenation of the C=O bond | -68 |
| CC(=O)CC#CS + hydrogen, [H][H] ⇌ CC(=O)CC=CS | hydrogenation of the C#C bond to C=C | -179 |
| CC(=O)NC#CCCN + water, O ⇌ acetic acid, CC(=O)O + NC#CCCN | hydrolysis of the C(=O)-N bond | 9 |
| CC(=O)NCC#CCO + hydrogen, [H][H] ⇌ CC(=O)NCC=CCO | hydrogenation of the C#C bond to C=C | -186 |
| CC(C)(C)C#CCO + methane, C ⇌ CC#CCO + isobutane, CC(C)C | exchange of groups with methane | 17 |
| CC(C)(C)CC#CCO ⇌ CC(C)(C)CC#CC=O + hydrogen, [H][H] | loss of hydrogen from the alcohol | 73 |
| CC(C)C#CCCl + hydrogen, [H][H] ⇌ CC(C)C=CCCl | hydrogenation of the C#C bond to C=C | -175 |